Deprotonation enthalpies, computed (isolated molecules, 298.15 K, ±0.6 kcal/mol):

CNc1cc(Br)nnn1

| ion formed | atom | deprotonation enthalpy (kcal/mol) |
| --- | --- | --- |
| C[N-]c1cc(Br)nnn1 | N | 339.3 |

CNc1cc(C#COC)cnc1NN

| ion formed | atom | deprotonation enthalpy (kcal/mol) |
| --- | --- | --- |
| CNc1cc(C#COC)cnc1[N-]N | N | 349.6 |
| C[N-]c1cc(C#COC)cnc1NN | N | 353.3 |
| CNc1cc(C#COC)cnc1N[NH-] | N | 369.0 |

CNc1cc(C(=O)Nc2ccccc2)sc1N

| ion formed | atom | deprotonation enthalpy (kcal/mol) |
| --- | --- | --- |
| CNc1cc(C(=O)Nc2ccccc2)sc1[NH-] | N | 341.0 |
| CNc1cc(C(=O)[N-]c2ccccc2)sc1N | N | 341.6 |
| C[N-]c1cc(C(=O)Nc2ccccc2)sc1N | N | 356.3 |

CNc1cc(C(CCC(F)F)=Nc2ncc(O)nn2)nc(CN)n1

| ion formed | atom | deprotonation enthalpy (kcal/mol) |
| --- | --- | --- |
| CNc1cc(C(CCC(F)F)=Nc2ncc([O-])nn2)nc(CN)n1 | O | 326.6 |
| C[N-]c1cc(C(CCC(F)F)=Nc2ncc(O)nn2)nc(CN)n1 | N | 338.4 |
| CNc1cc(C(CCC(F)F)=Nc2ncc(O)nn2)nc(C[NH-])n1 | N | 379.8 |

CNc1cc(C(F)CO)c(C(CN)N(C)C)nc1[Si](C)(C)C

| ion formed | atom | deprotonation enthalpy (kcal/mol) |
| --- | --- | --- |
| C[N-]c1cc(C(F)CO)c(C(CN)N(C)C)nc1[Si](C)(C)C | N | 346.6 |
| CNc1cc(C(F)C[O-])c(C(CN)N(C)C)nc1[Si](C)(C)C | O | 359.6 |
| CNc1cc(C(F)CO)c(C(C[NH-])N(C)C)nc1[Si](C)(C)C | N | 391.0 |

CNc1cc(C)on1

| ion formed | atom | deprotonation enthalpy (kcal/mol) |
| --- | --- | --- |
| C[N-]c1cc(C)on1 | N | 363.9 |

CNc1cc(CC=NO)cs1

| ion formed | atom | deprotonation enthalpy (kcal/mol) |
| --- | --- | --- |
| C[N-]c1cc(CC=NO)cs1 | N | 355.6 |
| CNc1cc(CC=N[O-])cs1 | O | 357.9 |

CNc1cc(Cl)c(C(N)=O)cc1C

| ion formed | atom | deprotonation enthalpy (kcal/mol) |
| --- | --- | --- |
| C[N-]c1cc(Cl)c(C(N)=O)cc1C | N | 347.9 |
| CNc1cc(Cl)c(C([NH-])=O)cc1C | N | 359.0 |